**Calculated proton affinities (isolated molecules, 298.15 K, ±2 kJ/mol)**

CC(C)(C)CC(N)CC(F)(F)F

ion formed                   atom  proton affinity (kJ/mol)
CC(C)(C)CC([NH3+])CC(F)(F)F  N     917

OB(O)C1CCC(C(F)(F)F)C1

ion formed                   atom  proton affinity (kJ/mol)
OB([OH2+])C1CCC(C(F)(F)F)C1  O     786

O=Cc1cc(CO)on1

ion formed           atom  proton affinity (kJ/mol)
O=Cc1cc(CO)o[nH+]1   N     840
OCc1cc(C=[OH+])no1   O     791
O=Cc1cc(C[OH2+])on1  O     735

NC(=O)C1C2C=CC=CC21

ion formed               atom  proton affinity (kJ/mol)
NC(=[OH+])C1C2C=CC=CC21  O     902

C=CCN1CC1C(=O)OC

ion formed            atom  proton affinity (kJ/mol)
C=CC[NH+]1CC1C(=O)OC  N     947
C=CCN1CC1C(=[OH+])OC  O     879

COCCCS

ion formed  atom  proton affinity (kJ/mol)
C[OH+]CCCS  O     861

Nc1cc(C=O)n[nH]1

ion formed             atom  proton affinity (kJ/mol)
Nc1cc(C=O)[nH+][nH]1   N     902
Nc1cc(C=[OH+])n[nH]1   O     859
[NH3+]c1cc(C=O)n[nH]1  N     800

N#CC(C=O)CCF

ion formed        atom  proton affinity (kJ/mol)
[NH+]#CC(C=O)CCF  N     786
N#CC(C=[OH+])CCF  O     747

COc1nc(CN)c[nH]1

ion formed             atom  proton affinity (kJ/mol)
COc1[nH]cc(CN)[nH+]1   N     975
COc1nc(C[NH3+])c[nH]1  N     960
C[OH+]c1nc(CN)c[nH]1   O     740

NC(=O)C(Cl)Cl

ion formed         atom  proton affinity (kJ/mol)
NC(=[OH+])C(Cl)Cl  O     820

Nc1ccc(COC(=O)C=CO)cc1

ion formed                   atom  proton affinity (kJ/mol)
[NH3+]c1ccc(COC(=O)C=CO)cc1  N     877
Nc1ccc(COC(=[OH+])C=CO)cc1   O     872
Nc1ccc(C[OH+]C(=O)C=CO)cc1   O     802